## Bond strengths (computed, isolated molecules, 298.15 K, some bonds left out, from a machine-learned potential, ±0.5 kcal/mol)

### CS(=O)(=O)CC(O)CF

bond: radicals formed; bond dissociation enthalpy (kcal/mol)
C-F: [CH2]C(O)CS(C)(=O)=O + fluorine atom, [F]; 113.5
O-H: CS(=O)(=O)CC([O])CF + hydrogen atom, [H]; 110.5
C-H: [CH2]S(=O)(=O)CC(O)CF + hydrogen atom, [H]; 104.5
C-H: CS(=O)(=O)[CH]C(O)CF + hydrogen atom, [H]; 102.5
C-H: CS(=O)(=O)CC(O)[CH]F + hydrogen atom, [H]; 101.5
C-O: CS(=O)(=O)C[CH]CF + hydroxyl radical, [OH]; 96.2
C-H: CS(=O)(=O)C[C](O)CF + hydrogen atom, [H]; 92.5
C-C: [CH2]S(C)(=O)=O + O[CH]CF; 90.6
C-C: CS(=O)(=O)C[CH]O + [CH2]F; 85.8
C-S: C[S](=O)=O + [CH2]C(O)CF; 73.4
C-S: methyl radical, [CH3] + O=[S](=O)CC(O)CF; 72.9

### CS(=O)(=O)CC(O)CN[N+](=O)[O-]

O-H: CS(=O)(=O)CC([O])CN[N+](=O)[O-] + hydrogen atom, [H]; 109.8
C-H: [CH2]S(=O)(=O)CC(O)CN[N+](=O)[O-] + hydrogen atom, [H]; 105.3
N-H: CS(=O)(=O)CC(O)C[N][N+](=O)[O-] + hydrogen atom, [H]; 102.7
C-H: CS(=O)(=O)[CH]C(O)CN[N+](=O)[O-] + hydrogen atom, [H]; 102.6
C-O: CS(=O)(=O)C[CH]CN[N+](=O)[O-] + hydroxyl radical, [OH]; 96.4
C-H: CS(=O)(=O)CC(O)[CH]N[N+](=O)[O-] + hydrogen atom, [H]; 95.6
C-N: [CH2]C(O)CS(C)(=O)=O + [NH][N+](=O)[O-]; 93.9
C-C: [CH2]S(C)(=O)=O + O=[N+]([O-])NC[CH]O; 91.5
C-H: CS(=O)(=O)C[C](O)CN[N+](=O)[O-] + hydrogen atom, [H]; 89.4
C-C: CS(=O)(=O)C[CH]O + [CH2]N[N+](=O)[O-]; 80.2
C-S: C[S](=O)=O + [CH2]C(O)CN[N+](=O)[O-]; 74.1
C-S: methyl radical, [CH3] + O=[N+]([O-])NCC(O)C[S](=O)=O; 73.8
N-N: CS(=O)(=O)CC(O)C[NH] + O=[N+][O-]; 51.3

### CS(=O)(=O)CC(O)COO

O-H: CS(=O)(=O)CC([O])COO + hydrogen atom, [H]; 109.6
C-H: [CH2]S(=O)(=O)CC(O)COO + hydrogen atom, [H]; 104.5
C-H: CS(=O)(=O)[CH]C(O)COO + hydrogen atom, [H]; 103.0
C-O: CS(=O)(=O)C[CH]COO + hydroxyl radical, [OH]; 93.5
C-H: CS(=O)(=O)C[C](O)COO + hydrogen atom, [H]; 91.7
C-C: [CH2]S(C)(=O)=O + O[CH]COO; 90.9
O-H: CS(=O)(=O)CC(O)CO[O] + hydrogen atom, [H]; 87.0
C-S: C[S](=O)=O + [CH2]C(O)COO; 73.9
C-S: methyl radical, [CH3] + O=[S](=O)CC(O)COO; 73.0
C-O: [CH2]C(O)CS(C)(=O)=O + [O]O; 71.9
O-O: CS(=O)(=O)CC(O)C[O] + hydroxyl radical, [OH]; 44.5

### CS(=O)(=O)CC(O)CS

O-H: CS(=O)(=O)CC([O])CS + hydrogen atom, [H]; 109.2
C-H: [CH2]S(=O)(=O)CC(O)CS + hydrogen atom, [H]; 105.2
C-H: CS(=O)(=O)[CH]C(O)CS + hydrogen atom, [H]; 101.0
C-O: CS(=O)(=O)C[CH]CS + hydroxyl radical, [OH]; 95.5
C-H: CS(=O)(=O)CC(O)[CH]S + hydrogen atom, [H]; 94.7
C-H: CS(=O)(=O)C[C](O)CS + hydrogen atom, [H]; 90.4
C-C: [CH2]S(C)(=O)=O + O[CH]CS; 89.7
S-H: CS(=O)(=O)CC(O)C[S] + hydrogen atom, [H]; 87.7
C-C: CS(=O)(=O)C[CH]O + [CH2]S; 78.5
C-S: [CH2]C(O)CS(C)(=O)=O + sulfanyl radical, [SH]; 76.5
C-S: C[S](=O)=O + [CH2]C(O)CS; 73.4
C-S: methyl radical, [CH3] + O=[S](=O)CC(O)CS; 72.5

### CS(=O)(=O)CC(O)C[N+](=O)[O-]

O-H: CS(=O)(=O)CC([O])C[N+](=O)[O-] + hydrogen atom, [H]; 110.3
C-H: [CH2]S(=O)(=O)CC(O)C[N+](=O)[O-] + hydrogen atom, [H]; 104.5
C-H: CS(=O)(=O)[CH]C(O)C[N+](=O)[O-] + hydrogen atom, [H]; 102.3
C-H: CS(=O)(=O)CC(O)[CH][N+](=O)[O-] + hydrogen atom, [H]; 97.8
C-O: CS(=O)(=O)C[CH]C[N+](=O)[O-] + hydroxyl radical, [OH]; 94.3
C-H: CS(=O)(=O)C[C](O)C[N+](=O)[O-] + hydrogen atom, [H]; 90.5
C-C: [CH2]S(C)(=O)=O + O=[N+]([O-])C[CH]O; 88.4
C-C: CS(=O)(=O)C[CH]O + [CH2][N+](=O)[O-]; 83.6
C-S: methyl radical, [CH3] + O=[N+]([O-])CC(O)C[S](=O)=O; 73.3
C-S: C[S](=O)=O + [CH2]C(O)C[N+](=O)[O-]; 72.5
C-N: [CH2]C(O)CS(C)(=O)=O + O=[N+][O-]; 61.5

### CS(=O)(=O)OCC(O)CCl

O-H: CS(=O)(=O)OCC([O])CCl + hydrogen atom, [H]; 109.8
C-H: [CH2]S(=O)(=O)OCC(O)CCl + hydrogen atom, [H]; 105.7
C-H: CS(=O)(=O)O[CH]C(O)CCl + hydrogen atom, [H]; 102.0
C-H: CS(=O)(=O)OCC(O)[CH]Cl + hydrogen atom, [H]; 99.4
C-O: CS(=O)(=O)OC[CH]CCl + hydroxyl radical, [OH]; 96.6
C-H: CS(=O)(=O)OC[C](O)CCl + hydrogen atom, [H]; 94.0
C-O: CS([O])(=O)=O + [CH2]C(O)CCl; 89.3
C-C: [CH2]OS(C)(=O)=O + O[CH]CCl; 87.4
C-Cl: [CH2]C(O)COS(C)(=O)=O + chlorine atom, [Cl]; 85.6
C-C: CS(=O)(=O)OC[CH]O + [CH2]Cl; 82.8
O-S: C[S](=O)=O + [O]CC(O)CCl; 82.4
C-S: methyl radical, [CH3] + O=[S](=O)OCC(O)CCl; 79.7

### CS(=O)(=O)OCC(O)CN

O-H: CS(=O)(=O)OCC([O])CN + hydrogen atom, [H]; 109.6
C-H: [CH2]S(=O)(=O)OCC(O)CN + hydrogen atom, [H]; 104.6
N-H: CS(=O)(=O)OCC(O)C[NH] + hydrogen atom, [H]; 102.2
C-H: CS(=O)(=O)O[CH]C(O)CN + hydrogen atom, [H]; 101.2
C-O: CS(=O)(=O)OC[CH]CN + hydroxyl radical, [OH]; 99.3
C-H: CS(=O)(=O)OCC(O)[CH]N + hydrogen atom, [H]; 93.7
C-H: CS(=O)(=O)OC[C](O)CN + hydrogen atom, [H]; 93.3
C-O: CS([O])(=O)=O + [CH2]C(O)CN; 90.8
C-N: [CH2]C(O)COS(C)(=O)=O + amino radical, [NH2]; 89.5
C-C: [CH2]OS(C)(=O)=O + NC[CH]O; 88.7
O-S: C[S](=O)=O + NCC(O)C[O]; 82.6
C-C: CS(=O)(=O)OC[CH]O + [CH2]N; 79.6
C-S: methyl radical, [CH3] + NCC(O)CO[S](=O)=O; 79.0

### CSCC(O)CBr

O-H: CSCC([O])CBr + hydrogen atom, [H]; 108.6
C-H: CSCC(O)[CH]Br + hydrogen atom, [H]; 99.8
C-H: [CH2]SCC(O)CBr + hydrogen atom, [H]; 94.1
C-H: CS[CH]C(O)CBr + hydrogen atom, [H]; 93.9
C-O: CSC[CH]CBr + hydroxyl radical, [OH]; 93.4
C-H: CSC[C](O)CBr + hydrogen atom, [H]; 91.0
C-C: CSC[CH]O + [CH2]Br; 85.3
C-C: [CH2]SC + O[CH]CBr; 76.5
C-S: C[S] + [CH2]C(O)CBr; 74.2
C-S: methyl radical, [CH3] + OC(C[S])CBr; 73.8
C-Br: [CH2]C(O)CSC + bromine atom, [Br]; 71.7